Calculated enthalpies of homolysis (isolated molecules, 298.15 K, some bonds left out, from a machine-learned potential, ±1.9 kJ/mol)

CC(C)C(C)(N)C#N:

bond  radicals formed                           enthalpy of homolysis (kJ/mol)
C-C   C[C](N)C(C)C + [C]#N                      472.3
C-H   [CH2]C(N)(C#N)C(C)C + hydrogen atom, [H]  431.1
N-H   CC(C)C(C)([NH])C#N + hydrogen atom, [H]   428.4
C-H   [CH2]C(C)C(C)(N)C#N + hydrogen atom, [H]  426.0
C-H   C[C](C)C(C)(N)C#N + hydrogen atom, [H]    409.4
C-C   methyl radical, [CH3] + C[CH]C(C)(N)C#N   372.5
C-N   C[C](C#N)C(C)C + amino radical, [NH2]     323.0
C-C   CC(C)[C](N)C#N + methyl radical, [CH3]    310.6
C-C   isopropyl radical, C[CH]C + C[C](N)C#N    302.0

CC(C)CC(C)(N)C#N:

bond  radicals formed                              enthalpy of homolysis (kJ/mol)
C-C   C[C](N)CC(C)C + [C]#N                        463.4
C-H   [CH2]C(N)(C#N)CC(C)C + hydrogen atom, [H]    432.6
N-H   CC(C)CC(C)([NH])C#N + hydrogen atom, [H]     428.2
C-H   [CH2]C(C)CC(C)(N)C#N + hydrogen atom, [H]    425.5
C-H   CC(C)[CH]C(C)(N)C#N + hydrogen atom, [H]     414.1
C-H   C[C](C)CC(C)(N)C#N + hydrogen atom, [H]      396.8
C-C   isopropyl radical, C[CH]C + [CH2]C(C)(N)C#N  368.2
C-C   methyl radical, [CH3] + C[CH]CC(C)(N)C#N     359.8
C-N   C[C](C#N)CC(C)C + amino radical, [NH2]       315.5
C-C   CC(C)C[C](N)C#N + methyl radical, [CH3]      304.5
C-C   [CH2]C(C)C + C[C](N)C#N                      303.6

CC(N)(Br)C#N:

bond  radicals formed                       enthalpy of homolysis (kJ/mol)
C-C   C[C](N)Br + [C]#N                     458.5
N-H   CC([NH])(Br)C#N + hydrogen atom, [H]  435.5
C-N   C[C](Br)C#N + amino radical, [NH2]    333.5
C-C   methyl radical, [CH3] + N#C[C](N)Br   332.2
C-Br  C[C](N)C#N + bromine atom, [Br]       222.9

CC(N)(C#N)B(O)O:

bond  radicals formed                           enthalpy of homolysis (kJ/mol)
B-O   CC(N)([B]O)C#N + hydroxyl radical, [OH]   633.1
C-C   C[C](N)B(O)O + [C]#N                      420.4
C-H   [CH2]C(N)(C#N)B(O)O + hydrogen atom, [H]  419.6
N-H   CC([NH])(C#N)B(O)O + hydrogen atom, [H]   419.3
C-B   C[C](N)C#N + O[B]O                        354.7
C-N   C[C](C#N)B(O)O + amino radical, [NH2]     294.0
C-C   methyl radical, [CH3] + N#C[C](N)B(O)O    264.1